## Effects of one substituent (calculated, isolated molecules, 298.15 K, machine-learned potential, ±2 kJ/mol)

### Bond dissociation enthalpy

{"substituent": "carboxy", "molecule": "N#CC(N)(Cc1ccc(N)cc1)C(=O)O", "product": "N#C[C](Cc1ccc(N)cc1)C(=O)O + [NH2]", "bond_dissociation_enthalpy_kj_per_mol": 309.1}
{"substituent": "propynyl", "molecule": "CC#CC(N)(C#N)Cc1ccc(N)cc1", "product": "CC#C[C](C#N)Cc1ccc(N)cc1 + [NH2]", "bond_dissociation_enthalpy_kj_per_mol": 286.9}
{"substituent": "H", "molecule": "N#CC(N)Cc1ccc(N)cc1", "product": "N#C[CH]Cc1ccc(N)cc1 + [NH2]", "bond_dissociation_enthalpy_kj_per_mol": 332.2}
{"substituent": "methoxymethyl", "molecule": "COCC(N)(C#N)Cc1ccc(N)cc1", "product": "COC[C](C#N)Cc1ccc(N)cc1 + [NH2]", "bond_dissociation_enthalpy_kj_per_mol": 333.0}
{"substituent": "fluoro", "molecule": "N#CC(N)(F)Cc1ccc(N)cc1", "product": "N#C[C](F)Cc1ccc(N)cc1 + [NH2]", "bond_dissociation_enthalpy_kj_per_mol": 367.7}
{"substituent": "formyl", "molecule": "N#CC(N)(C=O)Cc1ccc(N)cc1", "product": "N#C[C](C=O)Cc1ccc(N)cc1 + [NH2]", "bond_dissociation_enthalpy_kj_per_mol": 295.5}

### Hydration of the carbonyl group with O

{"substituent": "hydroxymethyl", "molecule": "CP(C)CC(=O)CCO", "product": "CP(C)CC(O)(O)CCO", "reaction_enthalpy_kj_per_mol": -22.8}
{"substituent": "methoxycarbonyl", "molecule": "COC(=O)CC(=O)CP(C)C", "product": "COC(=O)CC(O)(O)CP(C)C", "reaction_enthalpy_kj_per_mol": -37.3}
{"substituent": "4-chlorophenyl", "molecule": "CP(C)CC(=O)Cc1ccc(Cl)cc1", "product": "CP(C)CC(O)(O)Cc1ccc(Cl)cc1", "reaction_enthalpy_kj_per_mol": -29.4}
{"substituent": "methylthio", "molecule": "CSCC(=O)CP(C)C", "product": "CSCC(O)(O)CP(C)C", "reaction_enthalpy_kj_per_mol": -30.4}
{"substituent": "2-furyl", "molecule": "CP(C)CC(=O)Cc1ccco1", "product": "CP(C)CC(O)(O)Cc1ccco1", "reaction_enthalpy_kj_per_mol": -26.6}
{"substituent": "H", "molecule": "CC(=O)CP(C)C", "product": "CP(C)CC(C)(O)O", "reaction_enthalpy_kj_per_mol": -24.2}